Conformers, calculated (gas phase, atoms numbered as in the SMILES, hydrogens last, from a machine-learned potential, ±0.1 kcal/mol)

CO[C@@](O)(CN)Cc1ccc(C#N)cc1

conformer: shape | relative energy (kcal/mol)
1: C1-O2-C3-O4 56°; O2-C3-O4-H19 79°; O2-C3-C5-N6 -69°; C3-C5-N6-H22 -165°; O2-C3-C7-C8 -169°; hydrogen bond O4-H···N6 2.07 Å | 0.00
2: C1-O2-C3-O4 50°; O2-C3-O4-H19 80°; O2-C3-C5-N6 -70°; C3-C5-N6-H22 -165°; O2-C3-C7-C8 -64°; hydrogen bond O4-H···N6 2.06 Å | 0.54
3: C1-O2-C3-O4 -58°; O2-C3-O4-H19 -65°; O2-C3-C5-N6 54°; C3-C5-N6-H22 71°; O2-C3-C7-C8 66° | 3.39
4: C1-O2-C3-O4 -64°; O2-C3-O4-H19 103°; O2-C3-C5-N6 -91°; C3-C5-N6-H22 -148°; O2-C3-C7-C8 -68°; hydrogen bond O4-H···N6 1.96 Å | 3.42
5: C1-O2-C3-O4 -59°; O2-C3-O4-H19 -58°; O2-C3-C5-N6 59°; C3-C5-N6-H22 -60°; O2-C3-C7-C8 -176° | 3.58

CO[C@@](O)(CN)N(C)C

1: C1-O2-C3-O4 56°; O2-C3-O4-H13 82°; O2-C3-C5-N6 -71°; C3-C5-N6-H16 73°; O2-C3-N7-C8 172°; hydrogen bond O4-H···N6 2.05 Å | 0.00
2: C1-O2-C3-O4 -44°; O2-C3-O4-H13 155°; O2-C3-C5-N6 -172°; C3-C5-N6-H16 -69°; O2-C3-N7-C8 -56°; hydrogen bond O4-H···N6 2.06 Å | 2.34
3: C1-O2-C3-O4 57°; O2-C3-O4-H13 129°; O2-C3-C5-N6 -153°; C3-C5-N6-H16 -86°; O2-C3-N7-C8 176°; hydrogen bond O4-H···N6 1.96 Å | 3.62
4: C1-O2-C3-O4 -180°; O2-C3-O4-H13 -29°; O2-C3-C5-N6 -48°; C3-C5-N6-H16 53°; O2-C3-N7-C8 -175° | 3.63
5: C1-O2-C3-O4 21°; O2-C3-O4-H13 84°; O2-C3-C5-N6 -71°; C3-C5-N6-H16 -164°; O2-C3-N7-C8 45°; hydrogen bond O4-H···N6 2.06 Å | 3.78

CO[C@@](O)(CN)c1ccc(C#N)cc1

1: C1-O2-C3-O4 55°; O2-C3-O4-H18 80°; O2-C3-C5-N6 -70°; C3-C5-N6-H21 -164°; O2-C3-C7-C8 143°; hydrogen bond O4-H···N6 2.06 Å | 0.00
2: C1-O2-C3-O4 57°; O2-C3-O4-H18 140°; O2-C3-C5-N6 -167°; C3-C5-N6-H21 -79°; O2-C3-C7-C8 137°; hydrogen bond O4-H···N6 2.07 Å | 3.22
3: C1-O2-C3-O4 57°; O2-C3-O4-H18 65°; O2-C3-C5-N6 -63°; C3-C5-N6-H21 49°; O2-C3-C7-C8 141° | 3.75

CO[C@@](O)(CN)c1ccc(C)cc1

1: C1-O2-C3-O4 56°; O2-C3-O4-H17 79°; O2-C3-C5-N6 -69°; C3-C5-N6-H20 -165°; O2-C3-C7-C8 141°; hydrogen bond O4-H···N6 2.07 Å | 0.00
2: C1-O2-C3-O4 58°; O2-C3-O4-H17 141°; O2-C3-C5-N6 -167°; C3-C5-N6-H20 -77°; O2-C3-C7-C8 137°; hydrogen bond O4-H···N6 2.07 Å | 3.03
3: C1-O2-C3-O4 59°; O2-C3-O4-H17 63°; O2-C3-C5-N6 -62°; C3-C5-N6-H20 48°; O2-C3-C7-C8 139° | 3.46
4: C1-O2-C3-O4 -60°; O2-C3-O4-H17 -68°; O2-C3-C5-N6 56°; C3-C5-N6-H20 65°; O2-C3-C7-C8 -18° | 4.28
5: C1-O2-C3-O4 56°; O2-C3-O4-H17 -85°; O2-C3-C5-N6 -180°; C3-C5-N6-H20 56°; O2-C3-C7-C8 151° | 4.79

CO[C@@](O)(CNC(C)=O)C1CCC1

1: C1-O2-C3-O4 -43°; O2-C3-O4-H17 103°; O2-C3-C5-N6 -175°; C3-C5-N6-C7 81°; C5-N6-C7-C8 -180°; hydrogen bond O4-H···O9 1.89 Å | 0.00
2: C1-O2-C3-O4 -41°; O2-C3-O4-H17 103°; O2-C3-C5-N6 -176°; C3-C5-N6-C7 82°; C5-N6-C7-C8 177°; hydrogen bond O4-H···O9 1.89 Å | 0.23
3: C1-O2-C3-O4 59°; O2-C3-O4-H17 80°; O2-C3-C5-N6 -160°; C3-C5-N6-C7 81°; C5-N6-C7-C8 177°; hydrogen bond O4-H···O9 1.93 Å | 0.99
4: C1-O2-C3-O4 -56°; O2-C3-O4-H17 -73°; O2-C3-C5-N6 54°; C3-C5-N6-C7 108°; C5-N6-C7-C8 -175° | 1.07
5: C1-O2-C3-O4 -68°; O2-C3-O4-H17 -55°; O2-C3-C5-N6 -84°; C3-C5-N6-C7 124°; C5-N6-C7-C8 -179° | 1.83

CO[C@@](O)(CNC(C)=O)N(C)C

1: C1-O2-C3-O4 56°; O2-C3-O4-H16 95°; O2-C3-C5-N6 -173°; C3-C5-N6-C7 83°; C5-N6-C7-C8 176°; hydrogen bond O4-H···O9 1.89 Å | 0.00
2: C1-O2-C3-O4 51°; O2-C3-O4-H16 91°; O2-C3-C5-N6 -45°; C3-C5-N6-C7 -72°; C5-N6-C7-C8 -179°; hydrogen bond O4-H···O9 1.78 Å | 0.57
3: C1-O2-C3-O4 -49°; O2-C3-O4-H16 118°; O2-C3-C5-N6 176°; C3-C5-N6-C7 81°; C5-N6-C7-C8 -177°; hydrogen bond O4-H···O9 1.86 Å | 0.72
4: C1-O2-C3-O4 59°; O2-C3-O4-H16 76°; O2-C3-C5-N6 -62°; C3-C5-N6-C7 -135°; C5-N6-C7-C8 -176° | 1.23
5: C1-O2-C3-O4 -7°; O2-C3-O4-H16 99°; O2-C3-C5-N6 -47°; C3-C5-N6-C7 -77°; C5-N6-C7-C8 -179°; hydrogen bond O4-H···O9 1.82 Å | 1.75